## Computed conformers (isolated molecules, atoms numbered as in the SMILES, hydrogens last, from a machine-learned potential, ±0.4 kJ/mol)

### COCC(=O)C(=O)C(C)=O

conformer  shape                                                                       relative energy (kJ/mol)
1          C1-O2-C3-C4 -168°; O2-C3-C4-O5 -159°; C3-C4-C6-O7 -126°; C4-C6-C8-C9 -165°  0.00
2          C1-O2-C3-C4 -80°; O2-C3-C4-O5 158°; C3-C4-C6-O7 114°; C4-C6-C8-C9 173°      0.64

### CC(=O)Nc1cc(CN)ncn1

conformer  shape                                                                   relative energy (kJ/mol)
1          C1-C2-N4-C5 -178°; C2-N4-C5-C6 -2°; C6-C7-C8-N9 129°; C7-C8-N9-H20 53°  0.00
2          C1-C2-N4-C5 178°; C2-N4-C5-C6 1°; C6-C7-C8-N9 135°; C7-C8-N9-H20 51°    3.02
3          C1-C2-N4-C5 178°; C2-N4-C5-C6 0°; C6-C7-C8-N9 67°; C7-C8-N9-H20 -65°    11.53
4          C1-C2-N4-C5 2°; C2-N4-C5-C6 180°; C6-C7-C8-N9 129°; C7-C8-N9-H20 53°    14.82

### C/N=C(/COC)[Si](C)(C)C

conformer  shape                                                  relative energy (kJ/mol)
1          N2-C3-C4-O5 121°; C3-C4-O5-C6 -74°; N2-C3-Si7-C8 44°   0.00
2          N2-C3-C4-O5 122°; C3-C4-O5-C6 176°; N2-C3-Si7-C8 159°  1.77
3          N2-C3-C4-O5 3°; C3-C4-O5-C6 -77°; N2-C3-Si7-C8 61°     12.38

### CN(C)N1CC[C@@H](CN)CC1=O

conformer  shape                                                  relative energy (kJ/mol)
1          C1-N2-N4-C5 109°; C6-C7-C8-N9 -65°; C7-C8-N9-H26 -72°  0.00
2          C1-N2-N4-C5 109°; C6-C7-C8-N9 -179°; C7-C8-N9-H26 58°  2.15
3          C1-N2-N4-C5 107°; C6-C7-C8-N9 61°; C7-C8-N9-H26 -162°  2.95
4          C1-N2-N4-C5 107°; C6-C7-C8-N9 59°; C7-C8-N9-H26 62°    4.48
5          C1-N2-N4-C5 111°; C6-C7-C8-N9 178°; C7-C8-N9-H26 -79°  11.25

### O=C(Nc1cnccc1C(=O)Nc1ccccc1)c1ccccc1

conformer  shape                                                                                                                             relative energy (kJ/mol)
1          O1-C2-N3-C4 -2°; C2-N3-C4-C5 16°; C8-C9-C10-O11 151°; C9-C10-N12-C13 178°; C10-N12-C13-C14 171°; hydrogen bond N3-H···O11 1.86 Å  0.00
2          O1-C2-N3-C4 1°; C2-N3-C4-C5 19°; C8-C9-C10-O11 149°; C9-C10-N12-C13 -180°; C10-N12-C13-C14 166°; hydrogen bond N3-H···O11 1.87 Å  0.08
3          O1-C2-N3-C4 0°; C2-N3-C4-C5 20°; C8-C9-C10-O11 148°; C9-C10-N12-C13 -179°; C10-N12-C13-C14 -16°; hydrogen bond N3-H···O11 1.88 Å  0.18
4          O1-C2-N3-C4 -2°; C2-N3-C4-C5 -22°; C8-C9-C10-O11 -140°; C9-C10-N12-C13 22°; C10-N12-C13-C14 39°; hydrogen bond N3-H···O11 1.91 Å  11.48
5          O1-C2-N3-C4 1°; C2-N3-C4-C5 -22°; C8-C9-C10-O11 -141°; C9-C10-N12-C13 22°; C10-N12-C13-C14 39°; hydrogen bond N3-H···O11 1.91 Å   11.71

### C[C@@H]1CCC[C@@H]1C(=O)O

conformer  shape                                 relative energy (kJ/mol)
1          C5-C6-C7-O8 -31°; C6-C7-O9-H21 178°   0.00
2          C5-C6-C7-O8 -13°; C6-C7-O9-H21 178°   0.35
3          C5-C6-C7-O8 144°; C6-C7-O9-H21 -179°  3.85
4          C5-C6-C7-O8 -152°; C6-C7-O9-H21 177°  5.84
5          C5-C6-C7-O8 149°; C6-C7-O9-H21 -178°  8.43